Calculated enthalpies of homolysis (isolated molecules, 298.15 K, some bonds left out, machine-learned potential, ±1.9 kJ/mol)

**COCNCNC(C)=O**

bond	radicals formed	enthalpy of homolysis (kJ/mol)
N-H	COCNC[N]C(C)=O + hydrogen atom ([H])	459
N-H	COC[N]CNC(C)=O + hydrogen atom ([H])	416
C-H	[CH2]C(=O)NCNCOC + hydrogen atom ([H])	411
C-N	COCNC[NH] + acetyl radical (C[C]=O)	410
C-H	[CH2]OCNCNC(C)=O + hydrogen atom ([H])	402
C-H	CO[CH]NCNC(C)=O + hydrogen atom ([H])	397
C-N	[CH2]NCOC + CC([NH])=O	391
C-H	COCN[CH]NC(C)=O + hydrogen atom ([H])	388
C-C	COCNCN[C]=O + methyl radical ([CH3])	367
C-N	[CH2]OC + CC(=O)NC[NH]	361
C-O	methyl radical ([CH3]) + CC(=O)NCNC[O]	351
C-N	COC[NH] + [CH2]NC(C)=O	343

**COCNCS**

bond	radicals formed	enthalpy of homolysis (kJ/mol)
N-H	COC[N]CS + hydrogen atom ([H])	410
C-H	[CH2]OCNCS + hydrogen atom ([H])	404
C-H	CO[CH]NCS + hydrogen atom ([H])	400
C-H	COCN[CH]S + hydrogen atom ([H])	380
S-H	COCNC[S] + hydrogen atom ([H])	367
C-N	[CH2]OC + [NH]CS	356
C-O	methyl radical ([CH3]) + [O]CNCS	353
C-O	methoxy radical (C[O]) + [CH2]NCS	346
C-N	COC[NH] + [CH2]S	334
C-S	[CH2]NCOC + sulfanyl radical ([SH])	294

**COCNCSC**

bond	radicals formed	enthalpy of homolysis (kJ/mol)
N-H	COC[N]CSC + hydrogen atom ([H])	405
C-H	[CH2]OCNCSC + hydrogen atom ([H])	402
C-H	CO[CH]NCSC + hydrogen atom ([H])	396
C-H	[CH2]SCNCOC + hydrogen atom ([H])	395
C-H	COCN[CH]SC + hydrogen atom ([H])	376
C-N	[CH2]OC + CSC[NH]	352
C-O	methyl radical ([CH3]) + CSCNC[O]	350
C-O	methoxy radical (C[O]) + [CH2]NCSC	347
C-N	COC[NH] + [CH2]SC	325
C-S	COCNC[S] + methyl radical ([CH3])	307
C-S	[CH2]NCOC + C[S]	284

**CS(=O)(=O)CNCBr**

bond	radicals formed	enthalpy of homolysis (kJ/mol)
C-H	[CH2]S(=O)(=O)CNCBr + hydrogen atom ([H])	438
N-H	CS(=O)(=O)C[N]CBr + hydrogen atom ([H])	416
C-H	CS(=O)(=O)CN[CH]Br + hydrogen atom ([H])	399
C-H	CS(=O)(=O)[CH]NCBr + hydrogen atom ([H])	379
C-N	[CH2]S(C)(=O)=O + [NH]CBr	374
C-N	CS(=O)(=O)C[NH] + [CH2]Br	366
C-S	methyl radical ([CH3]) + O=[S](=O)CNCBr	292
C-Br	[CH2]NCS(C)(=O)=O + bromine atom ([Br])	278
C-S	C[S](=O)=O + [CH2]NCBr	271